## Reaction energies, computed (isolated molecules, 298.15 K, from a machine-learned potential, ±0.7 kcal/mol)

reaction	reaction enthalpy (kcal/mol)	ΔG (kcal/mol)
FC(F)C1CCC(S)C1 + chlorine, ClCl ⇌ FC(F)C1CC(S)CC1Cl + hydrogen chloride, Cl	-29.6	-29.1
FC(F)C1CCC(S)C1 + methane, C ⇌ CC1CCC(S)C1 + FCF	9.9	7.8
FC(F)C1CCC(S)C1 + chlorine, ClCl ⇌ FC(F)C1CC(S)C(Cl)C1 + hydrogen chloride, Cl	-31.2	-30.5
NC=CC=Cc1ccco1 + 1,3-butadiene, C=CC=C ⇌ NC1CC=CCC1C=Cc1ccco1	-30.8	-15.7
NC=CC=Cc1ccco1 + nitric acid, O[N+](=O)[O-] ⇌ NC=CC=Cc1occc1[N+](=O)[O-] + water, O	-29.7	-28.0
NC=CC=Cc1ccco1 + hydrogen chloride, Cl ⇌ NC(Cl)CC=Cc1ccco1	-10.1	0.7
NC=CC=Cc1ccco1 + nitric acid, O[N+](=O)[O-] ⇌ NC=CC=Cc1cc([N+](=O)[O-])co1 + water, O	-28.2	-26.7
CC(=O)NN1CC(F)CC1=O + water, O ⇌ acetic acid, CC(=O)O + NN1CC(F)CC1=O	2.3	0.6
CC(=O)NN1CC(F)CC1=O + chlorine, ClCl ⇌ CC(=O)NN1CC(F)C(Cl)C1=O + hydrogen chloride, Cl	-23.6	-23.0
CC(=O)NN1CC(F)CC1=O + chlorine, ClCl ⇌ O=C(CCl)NN1CC(F)CC1=O + hydrogen chloride, Cl	-25.2	-24.2
CC(=O)NN1CC(F)CC1=O + methane, C ⇌ ethane, CC + O=CNN1CC(F)CC1=O	10.0	9.7
C=CC=C(C(=O)N(C)C)c1ccc([N+](=O)[O-])cc1 + hydrogen chloride, Cl ⇌ CN(C)C(=O)C(=CCCCl)c1ccc([N+](=O)[O-])cc1	-11.7	-0.6
C=CC=C(C(=O)N(C)C)c1ccc([N+](=O)[O-])cc1 + bromine, BrBr ⇌ C=CC(Br)C(Br)(C(=O)N(C)C)c1ccc([N+](=O)[O-])cc1	-14.4	-1.3
C=CC=C(C(=O)N(C)C)c1ccc([N+](=O)[O-])cc1 + bromine, BrBr ⇌ CN(C)C(=O)C(=CC(Br)CBr)c1ccc([N+](=O)[O-])cc1	-25.3	-13.2
C=CC=C(C(=O)N(C)C)c1ccc([N+](=O)[O-])cc1 + water, O ⇌ C=CC(O)C(C(=O)N(C)C)c1ccc([N+](=O)[O-])cc1	-4.5	7.4
OCC(Br)c1ccc(Cl)cc1 + ammonia, N ⇌ NC(CO)c1ccc(Cl)cc1 + hydrogen bromide, Br	3.9	4.5
OCC(Br)c1ccc(Cl)cc1 + chlorine, ClCl ⇌ OCC(Cl)(Br)c1ccc(Cl)cc1 + hydrogen chloride, Cl	-25.2	-24.0
OCC(Br)c1ccc(Cl)cc1 + nitric acid, O[N+](=O)[O-] ⇌ O=[N+]([O-])c1cc(C(Br)CO)ccc1Cl + water, O	-22.4	-20.9
OCC(Br)c1ccc(Cl)cc1 + chlorine, ClCl ⇌ OCC(Br)c1ccc(Cl)c(Cl)c1 + hydrogen chloride, Cl	-26.9	-26.1
COc1ccc(C(C)(C)C)s1 + chlorine, ClCl ⇌ COc1sc(C(C)(C)C)cc1Cl + hydrogen chloride, Cl	-26.4	-26.2
COc1ccc(C(C)(C)C)s1 + chlorine, ClCl ⇌ COc1cc(Cl)c(C(C)(C)C)s1 + hydrogen chloride, Cl	-27.3	-26.6
COc1ccc(C(C)(C)C)s1 + nitric acid, O[N+](=O)[O-] ⇌ COc1cc([N+](=O)[O-])c(C(C)(C)C)s1 + water, O	-26.2	-24.2
COc1ccc(C(C)(C)C)s1 + chlorine, ClCl ⇌ CC(C)(C)c1ccc(OCCl)s1 + hydrogen chloride, Cl	-29.6	-28.7